**Bond dissociation enthalpies (computed, isolated molecules, 298.15 K, machine-learned potential, ±2 kJ/mol)**

NC(=O)N1CC(N)CC1=O

bond,radicals formed,bond dissociation enthalpy (kJ/mol)
C-N,NC(=O)N1C[CH]CC1=O + [NH2],356.5
C-H,N[C]1CC(=O)N(C(N)=O)C1 + [H],383.1
C-H,NC(=O)N1[CH]C(N)CC1=O + [H],400.5
C-H,NC(=O)N1CC(N)[CH]C1=O + [H],406.3
N-H,[NH]C1CC(=O)N(C(N)=O)C1 + [H],425.7
C-N,N[C]=O + NC1C[N]C(=O)C1,435.0
C-N,[NH2] + NC1CC(=O)N([C]=O)C1,441.4
N-H,[NH]C(=O)N1CC(N)CC1=O + [H],484.4

NC(=O)N1CC(O)CC1=O

bond,radicals formed,bond dissociation enthalpy (kJ/mol)
C-O,NC(=O)N1C[CH]CC1=O + [OH],392.2
C-H,NC(=O)N1[CH]C(O)CC1=O + [H],398.0
C-H,NC(=O)N1C[C](O)CC1=O + [H],400.2
C-H,NC(=O)N1CC(O)[CH]C1=O + [H],407.1
C-N,N[C]=O + O=C1CC(O)C[N]1,435.6
C-N,[NH2] + O=[C]N1CC(O)CC1=O,443.0
O-H,NC(=O)N1CC([O])CC1=O + [H],447.9
N-H,[NH]C(=O)N1CC(O)CC1=O + [H],485.3

NC(=O)N1CC([N+](=O)[O-])CC1=O

bond,radicals formed,bond dissociation enthalpy (kJ/mol)
C-N,NC(=O)N1C[CH]CC1=O + O=[N+][O-],240.2
C-H,NC(=O)N1[CH]C([N+](=O)[O-])CC1=O + [H],392.4
C-H,NC(=O)N1C[C]([N+](=O)[O-])CC1=O + [H],394.9
C-H,NC(=O)N1CC([N+](=O)[O-])[CH]C1=O + [H],404.4
C-N,N[C]=O + O=C1CC([N+](=O)[O-])C[N]1,432.3
C-N,[NH2] + O=[C]N1CC([N+](=O)[O-])CC1=O,446.0
N-H,[NH]C(=O)N1CC([N+](=O)[O-])CC1=O + [H],488.0

NC(=O)N1CCCC1=O

bond,radicals formed,bond dissociation enthalpy (kJ/mol)
C-H,NC(=O)N1CC[CH]C1=O + [H],394.2
C-H,NC(=O)N1[CH]CCC1=O + [H],398.8
C-H,NC(=O)N1C[CH]CC1=O + [H],410.7
C-N,N[C]=O + O=C1CCC[N]1,434.1
C-N,[NH2] + O=[C]N1CCCC1=O,441.3
N-H,[NH]C(=O)N1CCCC1=O + [H],483.9

NC1CC(=O)N(C(=O)O)C1

bond,radicals formed,bond dissociation enthalpy (kJ/mol)
C-N,[NH2] + O=C(O)N1C[CH]CC1=O,357.3
C-H,N[C]1CC(=O)N(C(=O)O)C1 + [H],383.3
C-H,NC1[CH]C(=O)N(C(=O)O)C1 + [H],401.9
C-H,NC1[CH]N(C(=O)O)C(=O)C1 + [H],405.0
N-H,[NH]C1CC(=O)N(C(=O)O)C1 + [H],428.4
C-N,NC1C[N]C(=O)C1 + O=[C]O,449.1
C-O,NC1CC(=O)N([C]=O)C1 + [OH],477.4
O-H,NC1CC(=O)N(C([O])=O)C1 + [H],482.9

NC1CC(=O)N(C2CC2)C1

bond,radicals formed,bond dissociation enthalpy (kJ/mol)
C-N,[NH2] + O=C1C[CH]CN1C1CC1,355.8
C-H,N[C]1CC(=O)N(C2CC2)C1 + [H],383.0
C-H,NC1[CH]N(C2CC2)C(=O)C1 + [H],389.9
C-H,NC1[CH]C(=O)N(C2CC2)C1 + [H],400.9
N-H,[NH]C1CC(=O)N(C2CC2)C1 + [H],420.4
C-H,NC1CC(=O)N([C]2CC2)C1 + [H],423.9
C-N,NC1C[N]C(=O)C1 + [CH]1CC1,429.7
C-H,NC1CC(=O)N(C2[CH]C2)C1 + [H],457.7

NC1CC(=O)N(S)C1

bond,radicals formed,bond dissociation enthalpy (kJ/mol)
N-S,NC1C[N]C(=O)C1 + [SH],295.6
S-H,NC1CC(=O)N([S])C1 + [H],311.1
C-N,[NH2] + O=C1C[CH]CN1S,355.1
C-H,N[C]1CC(=O)N(S)C1 + [H],387.9
C-H,NC1[CH]N(S)C(=O)C1 + [H],394.9
C-H,NC1[CH]C(=O)N(S)C1 + [H],400.1
N-H,[NH]C1CC(=O)N(S)C1 + [H],420.8

NC1CC(=O)N([N+](=O)[O-])C1

bond,radicals formed,bond dissociation enthalpy (kJ/mol)
N-N,NC1C[N]C(=O)C1 + O=[N+][O-],194.3
C-N,[NH2] + O=C1C[CH]CN1[N+](=O)[O-],358.2
C-H,N[C]1CC(=O)N([N+](=O)[O-])C1 + [H],383.5
C-H,NC1[CH]C(=O)N([N+](=O)[O-])C1 + [H],399.7
C-H,NC1[CH]N([N+](=O)[O-])C(=O)C1 + [H],401.7
N-H,[NH]C1CC(=O)N([N+](=O)[O-])C1 + [H],425.2